Calculated bond dissociation enthalpies (gas phase, 298.15 K, ±1.9 kJ/mol)

CC(=O)NC1CCC=C1C(C)=O:

bond  radicals formed                                  bond dissociation enthalpy (kJ/mol)
C-H   CC(=O)N[C]1CCC=C1C(C)=O + [H] (hydrogen atom)    328.1
C-H   CC(=O)NC1C[CH]C=C1C(C)=O + [H] (hydrogen atom)   339.3
C-N   CC([NH])=O + CC(=O)C1=CCC[CH]1                   352.8
C-C   CC(=O)NC1CCC=C1[C]=O + [CH3] (methyl radical)    358.5
C-C   [CH3] (methyl radical) + CC(=O)C1=CCCC1N[C]=O    368.0
C-N   C[C]=O (acetyl radical) + CC(=O)C1=CCCC1[NH]     403.3
C-H   [CH2]C(=O)C1=CCCC1NC(C)=O + [H] (hydrogen atom)  404.2
C-H   CC(=O)NC1[CH]CC=C1C(C)=O + [H] (hydrogen atom)   410.0
C-H   [CH2]C(=O)NC1CCC=C1C(C)=O + [H] (hydrogen atom)  411.3
C-C   CC(=O)NC1[C]=CCC1 + C[C]=O (acetyl radical)      427.5
N-H   CC(=O)[N]C1CCC=C1C(C)=O + [H] (hydrogen atom)    447.7
C-H   CC(=O)NC1CC[C]=C1C(C)=O + [H] (hydrogen atom)    471.5

N=C=NCC1CCC1:

bond  radicals formed                        bond dissociation enthalpy (kJ/mol)
C-N   [N]=C=N + [CH2]C1CCC1                  309.8
C-C   [CH2]N=C=N + [CH]1CCC1                 350.8
N-H   [N]=C=NCC1CCC1 + [H] (hydrogen atom)   368.6
C-H   N=C=N[CH]C1CCC1 + [H] (hydrogen atom)  378.3
C-H   N=C=NC[C]1CCC1 + [H] (hydrogen atom)   417.8
C-H   N=C=NCC1C[CH]C1 + [H] (hydrogen atom)  418.5
C-H   N=C=NCC1[CH]CC1 + [H] (hydrogen atom)  420.5

FC(F)CO[SiH3]:

bond  radicals formed                         bond dissociation enthalpy (kJ/mol)
C-C   F[CH]F + [CH2]O[SiH3]                   383.3
Si-H  FC(F)CO[SiH2] + [H] (hydrogen atom)     389.7
C-O   [CH2]C(F)F + [O][SiH3]                  404.3
C-H   FC(F)[CH]O[SiH3] + [H] (hydrogen atom)  405.8
C-H   F[C](F)CO[SiH3] + [H] (hydrogen atom)   428.5
O-Si  [O]CC(F)F + [SiH3]                      473.4
C-F   [F] (fluorine atom) + F[CH]CO[SiH3]     505.2